Bonds broken and formed (computed, gas phase, 298.15 K, bond dissociation enthalpies in kcal/mol, machine-learned potential, ±0.5 kcal/mol):

C#Cc1cnc(F)nc1 + bromine, BrBr → Fc1ncc(Br)cn1 + bromoacetylene, C#CBr; broken C-C in C#Cc1cnc(F)nc1 141.9, Br-Br in bromine, BrBr 46.0; formed C-Br in Fc1ncc(Br)cn1 82.6, C-Br in bromoacetylene, C#CBr 95.3; ΔH 187.9 - 177.9 = 10.0 kcal/mol

CC(=O)CC(=O)CCl + bromine, BrBr → O=C(Br)CC(=O)CCl + bromomethane, CBr; broken C-C in CC(=O)CC(=O)CCl 85.9, Br-Br in bromine, BrBr 46.0; formed C-Br in O=C(Br)CC(=O)CCl 68.3, C-Br in bromomethane, CBr 70.2; ΔH 131.9 - 138.5 = -6.6 kcal/mol